Conformers, computed (gas phase, atoms numbered as in the SMILES, hydrogens last, ±0.4 kJ/mol)

O=[N+]([O-])CNS(=O)(=O)CC(F)(F)F:

conformer,shape,energy above the lowest (kJ/mol)
1,O1-N2-C4-N5 175°; N2-C4-N5-S6 90°; C4-N5-S6-O7 19°; N5-S6-C9-C10 -71°; S6-C9-C10-F11 -73°,0.0
2,O1-N2-C4-N5 4°; N2-C4-N5-S6 96°; C4-N5-S6-O7 172°; N5-S6-C9-C10 90°; S6-C9-C10-F11 -51°,3.6
3,O1-N2-C4-N5 -13°; N2-C4-N5-S6 -79°; C4-N5-S6-O7 140°; N5-S6-C9-C10 72°; S6-C9-C10-F11 68°,6.5
4,O1-N2-C4-N5 -11°; N2-C4-N5-S6 -79°; C4-N5-S6-O7 138°; N5-S6-C9-C10 178°; S6-C9-C10-F11 179°,15.5

CS(=O)(=O)Cc1ccccc1:

conformer,shape,energy above the lowest (kJ/mol)
1,C1-S2-C5-C6 -54°; S2-C5-C6-C7 110°,0.0
2,C1-S2-C5-C6 -180°; S2-C5-C6-C7 -89°,5.7